Conformers, computed (gas phase, atoms numbered as in the SMILES, hydrogens last, machine-learned potential, ±0.004 eV):

C#C[C@](Oc1cnns1)(C(=O)N[Si](C)(C)C)c1nnon1:

conformer	shape	ΔE (eV)
1	C2-C3-O4-C5 68°; C3-O4-C5-C6 141°; C2-C3-C10-O11 -74°; C3-C10-N12-Si13 -180°; C10-N12-Si13-C14 -59°	0.000
2	C2-C3-O4-C5 -64°; C3-O4-C5-C6 1°; C2-C3-C10-O11 -16°; C3-C10-N12-Si13 -175°; C10-N12-Si13-C14 176°	0.027
3	C2-C3-O4-C5 60°; C3-O4-C5-C6 -93°; C2-C3-C10-O11 -76°; C3-C10-N12-Si13 -178°; C10-N12-Si13-C14 62°	0.029
4	C2-C3-O4-C5 -75°; C3-O4-C5-C6 -105°; C2-C3-C10-O11 -172°; C3-C10-N12-Si13 172°; C10-N12-Si13-C14 -58°	0.061
5	C2-C3-O4-C5 -67°; C3-O4-C5-C6 -162°; C2-C3-C10-O11 -19°; C3-C10-N12-Si13 -175°; C10-N12-Si13-C14 177°	0.082

NC[C@H](C(=O)c1ccccc1)c1ncno1:

conformer	shape	ΔE (eV)
1	H17-N1-C2-C3 -164°; N1-C2-C3-C4 -67°; C2-C3-C4-O5 -4°; C3-C4-C6-C7 -9°; C2-C3-C12-N13 75°	0.000
2	H17-N1-C2-C3 55°; N1-C2-C3-C4 63°; C2-C3-C4-O5 4°; C3-C4-C6-C7 -15°; C2-C3-C12-N13 75°	0.017
3	H17-N1-C2-C3 -172°; N1-C2-C3-C4 48°; C2-C3-C4-O5 -115°; C3-C4-C6-C7 24°; C2-C3-C12-N13 21°	0.042
4	H17-N1-C2-C3 -74°; N1-C2-C3-C4 -174°; C2-C3-C4-O5 0°; C3-C4-C6-C7 -14°; C2-C3-C12-N13 67°	0.058

C=C(/C=C\c1ccc(F)cc1)S(C)(=O)=O:

conformer	shape	ΔE (eV)
1	C1-C2-C3-C4 -46°; C3-C4-C5-C6 -42°; C1-C2-S12-C13 115°	0.000
2	C1-C2-C3-C4 -63°; C3-C4-C5-C6 -41°; C1-C2-S12-C13 -122°	0.012
3	C1-C2-C3-C4 92°; C3-C4-C5-C6 -34°; C1-C2-S12-C13 -120°	0.030

Nc1cncc(Cc2ccccc2)c1:

conformer	shape	ΔE (eV)
1	H15-N1-C2-C3 25°; C5-C6-C7-C8 -120°; C6-C7-C8-C9 -113°	0.000
2	H15-N1-C2-C3 -26°; C5-C6-C7-C8 110°; C6-C7-C8-C9 -63°	0.003
3	H15-N1-C2-C3 -156°; C5-C6-C7-C8 -136°; C6-C7-C8-C9 -108°	0.004
4	H15-N1-C2-C3 -24°; C5-C6-C7-C8 -59°; C6-C7-C8-C9 -60°	0.031
5	H15-N1-C2-C3 24°; C5-C6-C7-C8 34°; C6-C7-C8-C9 -113°	0.036

O=C/C=C/C=C/Cl:

conformer	shape	ΔE (eV)
1	O1-C2-C3-C4 -180°; C3-C4-C5-C6 180°	0.000
2	O1-C2-C3-C4 0°; C3-C4-C5-C6 180°	0.067
3	O1-C2-C3-C4 -178°; C3-C4-C5-C6 -29°	0.132
4	O1-C2-C3-C4 -1°; C3-C4-C5-C6 -31°	0.211

O=C/C=C/C=C\Cl:

conformer	shape	ΔE (eV)
1	O1-C2-C3-C4 180°; C3-C4-C5-C6 -180°	0.000
2	O1-C2-C3-C4 -1°; C3-C4-C5-C6 -180°	0.090
3	O1-C2-C3-C4 -180°; C3-C4-C5-C6 -3°	0.155
4	O1-C2-C3-C4 1°; C3-C4-C5-C6 -4°	0.224